Isomers (computed, gas phase, 298.15 K):

C7H8F2N2O3 (±3 kJ/mol):

isomer: enthalpy above the lowest of these (kJ/mol)
CC(=O)N[C@@H]1C(=O)NC(=O)[C@H]1C(F)F: 0
CC(F)(F)/C(=N/O)c1coc(N)c1O: 348

C14H19ClN2O2 (±3 kJ/mol):

O[C@@H](c1cnccc1Cl)[C@]12CCOC[C@H]1CCNC2: 115
O=C(N[C@@H]1CCCNC1)[C@H](CO)c1cccc(Cl)c1: 0

C14H17NO (±1.1 kJ/mol):

COC[C@H]1C=C[C@@H](c2ccc(N)cc2)C=C1: 0
COC[C@H]1C=C[C@H](c2ccc(N)cc2)C=C1: 0

C9H14F3NO4 (±1.1 kJ/mol):

CO[C@@H]1[C@H](C)[C@@H](OC(F)(F)F)C[C@@]2(NO)O[C@@H]12: 0
CO[C@@H]1[C@@H](C)[C@H](OC(F)(F)F)C[C@]2(NO)O[C@H]12: 1

C2H5NO5S (±1.7 kJ/mol):

CS(=O)(=O)CO[N+](=O)[O-]: 488
NC(=O)COS(=O)(=O)O: 0
CS(=O)(=O)OC[N+](=O)[O-]: 350

C7H9F3O (±0.9 kJ/mol):

C=C[C@@H](F)OC/C=C\C(F)F: 9
C=C[C@@H](F)OC/C=C/C(F)F: 0